**Effects of one substituent, computed (gas phase)**

Length of the C#C bond

substituent: molecule; length of the C#C bond (Å)
cyano: N#CCC#CCS; 1.204
trifluoromethyl: FC(F)(F)CC#CCS; 1.204
nitro: O=[N+]([O-])CC#CCS; 1.205
methoxycarbonyl: COC(=O)CC#CCS; 1.205
carboxy: O=C(O)CC#CCS; 1.205
ethynyl: C#CCC#CCS; 1.205
methylsulfonyl: CS(=O)(=O)CC#CCS; 1.205
acetoxy: CC(=O)OCC#CCS; 1.205
chloro: SCC#CCCl; 1.206
fluoro: FCC#CCS; 1.206
acetamido: CC(=O)NCC#CCS; 1.206
H: CC#CCS; 1.206
bromo: SCC#CCBr; 1.206
formyl: O=CCC#CCS; 1.206
vinyl: C=CCC#CCS; 1.206
acetyl: CC(=O)CC#CCS; 1.206
mercapto: SCC#CCS; 1.206
phenyl: SCC#CCc1ccccc1; 1.206
methoxy: COCC#CCS; 1.207
cyclopropyl: SCC#CCC1CC1; 1.207
benzyl: SCC#CCCc1ccccc1; 1.207
carbamoyl: NC(=O)CC#CCS; 1.207
hydroxy: OCC#CCS; 1.207
methylthio: CSCC#CCS; 1.207
ethyl: CCCC#CCS; 1.207
isopropyl: CC(C)CC#CCS; 1.207
methyl: CCC#CCS; 1.207
aminomethyl: NCCC#CCS; 1.207
tert-butyl: CC(C)(C)CC#CCS; 1.207
hydroxymethyl: OCCC#CCS; 1.207
dimethylamino: CN(C)CC#CCS; 1.208
amino: NCC#CCS; 1.208

Length of the C-C bond

substituent: molecule; length of the C-C bond (Å)
chloro: CC=C=CCCl; 1.492
hydroxy: CC=C=CCO; 1.502
H: CC=C=CC; 1.502
propargyl: C#CCCC=C=CC; 1.503
methoxy: CC=C=CCOC; 1.506
methyl: CC=C=CCC; 1.507
2-furyl: CC=C=CCc1ccco1; 1.510
cyano: CC=C=CCC#N; 1.510
ethynyl: C#CCC=C=CC; 1.511

Length of the C:C bond

substituent: molecule; length of the C:C bond (Å)
fluoro: Fc1cncs1; 1.355
phenoxy: c1ccc(Oc2cncs2)cc1; 1.359
trifluoromethoxy: FC(F)(F)Oc1cncs1; 1.360
hydroxy: Oc1cncs1; 1.361
chloro: Clc1cncs1; 1.362
fluoromethyl: FCc1cncs1; 1.362
propargyl: C#CCc1cncs1; 1.363
cyanomethyl: N#CCc1cncs1; 1.363
benzyl: c1ccc(Cc2cncs2)cc1; 1.364
ethyl: CCc1cncs1; 1.364
allyl: C=CCc1cncs1; 1.364
isopropyl: CC(C)c1cncs1; 1.364
methoxymethyl: COCc1cncs1; 1.364
2-oxopropyl: CC(=O)Cc1cncs1; 1.364
acetoxy: CC(=O)Oc1cncs1; 1.364
amino: Nc1cncs1; 1.364
cyclopropyl: c1ncc(C2CC2)s1; 1.365
hydroxymethyl: OCc1cncs1; 1.365
chloromethyl: ClCc1cncs1; 1.365
tert-butyl: CC(C)(C)c1cncs1; 1.366
acetamido: CC(=O)Nc1cncs1; 1.366
2-hydroxyethyl: OCCc1cncs1; 1.366
mercapto: Sc1cncs1; 1.367
methylsulfonyl: CS(=O)(=O)c1cncs1; 1.367
methoxycarbonyl: COC(=O)c1cncs1; 1.369
4-fluorophenyl: Fc1ccc(-c2cncs2)cc1; 1.369
4-methoxyphenyl: COc1ccc(-c2cncs2)cc1; 1.369
4-aminophenyl: Nc1ccc(-c2cncs2)cc1; 1.369
phenyl: c1ccc(-c2cncs2)cc1; 1.369
4-(trifluoromethyl)phenyl: FC(F)(F)c1ccc(-c2cncs2)cc1; 1.369
carboxy: O=C(O)c1cncs1; 1.369
2-furyl: c1coc(-c2cncs2)c1; 1.370
vinyl: C=Cc1cncs1; 1.370
acetyl: CC(=O)c1cncs1; 1.371
cyano: N#Cc1cncs1; 1.371
formyl: O=Cc1cncs1; 1.371
ethynyl: C#Cc1cncs1; 1.371
trimethylsilyl: C[Si](C)(C)c1cncs1; 1.373
silyl: [SiH3]c1cncs1; 1.373
dihydroxyboryl: OB(O)c1cncs1; 1.373